Computed positions (Å), relaxed positions (Å), forces (eV/Å, ±0.009) and work on the way back, half of force times distance (eV), distorted molecules. Atoms in the order of the SMILES, hydrogens last

CC(C)(C)CC(=O)/N=C/C=O:

atom  x (Å)   y (Å)   z (Å)   x0 (Å)  y0 (Å)  z0 (Å)  Fx (eV/Å)  Fy (eV/Å)  Fz (eV/Å)  work (eV)
C1    0.008   2.363   0.652   -0.046  2.319   0.676   -3.908     0.145      1.154      0.116
C2    -0.909  1.041   0.572   -0.845  1.020   0.588   3.783      1.073      -1.674     0.096
C3    -0.839  0.301   1.864   -0.836  0.300   1.936   4.928      6.586      4.298      0.159
C4    -2.291  1.385   0.122   -2.290  1.350   0.212   0.065      -4.732     3.026      0.219
C5    -0.344  0.104   -0.533  -0.291  0.115   -0.515  0.675      2.761      -0.366     0.030
C6    1.103   -0.269  -0.387  1.121   -0.386  -0.362  -0.016     -2.033     1.825      0.142
O7    1.898   -0.186  0.510   1.907   -0.092  0.503   0.239      2.513      2.257      0.111
N8    1.552   -1.126  -1.318  1.504   -1.242  -1.436  -0.677     -2.265     -4.151     0.393
C9    1.813   -2.339  -1.067  1.881   -2.418  -1.138  1.160      0.322      -6.047     0.241
C10   2.290   -3.303  -2.261  2.327   -3.315  -2.239  1.246      -3.136     1.401      0.057
O11   2.666   -4.529  -2.073  2.660   -4.459  -2.041  -1.791     5.236      -0.366     0.183
H12   1.021   2.167   1.014   0.986   2.130   0.962   -0.475     0.323      0.205      -0.003
H13   -0.755  3.075   1.304   -0.495  2.979   1.419   2.671      -1.366     -1.099     0.350
H14   -0.016  2.812   -0.334  -0.053  2.842   -0.282  0.375      0.151      -0.232     -0.011
H15   0.240   0.054   2.397   0.178   0.083   2.263   -2.397     0.687      -2.155     0.229
H16   -1.288  0.928   2.729   -1.313  0.923   2.692   0.471      -0.507     -1.408     0.021
H17   -1.356  -0.483  1.916   -1.393  -0.638  1.878   -4.116     -6.673     -0.104     0.595
H18   -2.797  0.351   0.181   -2.897  0.445   0.150   -0.027     1.687      -0.447     0.088
H19   -2.457  1.844   -0.752  -2.338  1.858   -0.752  0.010      1.359      -3.423     0.010
H20   -2.683  1.968   0.866   -2.735  2.004   0.962   -1.481     1.466      1.911      0.157
H21   -0.387  0.636   -1.535  -0.329  0.625   -1.482  -0.359     -0.849     0.975      0.020
H22   -0.985  -0.749  -0.488  -0.927  -0.770  -0.633  0.002      -0.991     -0.609     0.055
H23   1.976   -2.795  -0.206  1.902   -2.816  -0.123  -0.178     -1.720     4.499      0.211
H24   2.344   -2.875  -3.284  2.324   -2.857  -3.239  -0.203     -0.037     0.531      0.014

Sum of the work: 3.482 eV. Energy above the relaxed shape: 3.491 eV

FC/C=C/[C@H]1C[C@@H]1c1ccc(C(F)(F)F)cc1:

atom  x (Å)   y (Å)   z (Å)   x0 (Å)  y0 (Å)  z0 (Å)  Fx (eV/Å)  Fy (eV/Å)  Fz (eV/Å)  work (eV)
F1    -3.187  -2.770  -3.749  -3.187  -2.770  -3.749  0.000      0.004      -0.003     0.000
C2    -3.852  -1.891  -2.895  -3.852  -1.891  -2.895  0.029      -0.009     0.013      0.000
C3    -2.891  -0.921  -2.308  -2.891  -0.921  -2.308  -0.010     -0.012     0.041      0.000
C4    -2.659  -0.842  -0.996  -2.659  -0.842  -0.996  -0.030     -0.011     -0.034     0.000
C5    -1.745  0.117   -0.364  -1.745  0.117   -0.364  0.015      0.006      0.027      0.000
C6    -2.025  0.593   1.034   -2.025  0.593   1.034   0.001      0.009      -0.005     0.000
C7    -0.883  -0.353  0.799   -0.883  -0.353  0.799   0.008      -0.003     -0.009     0.000
C8    0.524   0.098   0.897   0.524   0.098   0.897   0.018      0.037      -0.001     0.000
C9    1.515   -0.817  1.258   1.515   -0.817  1.258   0.110      -0.173     0.055      0.000
C10   2.844   -0.431  1.351   2.844   -0.431  1.351   2.601      -2.560     1.011      0.000
C11   3.201   0.885   1.085   3.201   0.885   1.085   0.237      -0.097     0.044      0.000
C12   4.644   1.284   1.144   4.644   1.284   1.144   0.015      -0.066     0.012      0.000
F13   4.797   2.601   1.310   4.797   2.601   1.310   -0.002     0.025      -0.002     0.000
F14   5.296   0.955   0.017   5.296   0.955   0.017   -0.013     0.015      0.019      0.000
F15   5.288   0.677   2.149   5.288   0.677   2.149   0.006      0.045      -0.020     0.000
C16   2.229   1.810   0.721   2.229   1.810   0.721   -0.055     -0.051     0.008      0.000
C17   0.901   1.416   0.630   0.901   1.416   0.630   0.030      -0.013     0.008      0.000
H18   -4.614  -1.394  -3.493  -4.614  -1.394  -3.493  -0.016     0.010      -0.015     0.000
H19   -4.333  -2.484  -2.118  -4.333  -2.484  -2.118  -0.002     -0.004     0.004      0.000
H20   -2.377  -0.260  -2.995  -2.377  -0.260  -2.995  0.006      0.014      -0.016     0.000
H21   -3.181  -1.524  -0.328  -3.181  -1.524  -0.328  0.011      0.001      -0.002     0.000
H22   -1.266  0.822   -1.031  -1.266  0.822   -1.031  0.001      -0.003     0.000      0.000
H23   -1.783  1.616   1.281   -1.783  1.616   1.281   -0.002     -0.003     -0.003     0.000
H24   -2.904  0.200   1.523   -2.904  0.200   1.523   -0.002     -0.003     0.006      0.000
H25   -1.045  -1.378  1.104   -1.045  -1.378  1.104   -0.002     -0.002     -0.004     0.000
H26   1.239   -1.842  1.469   1.239   -1.842  1.469   -0.008     0.012      -0.003     0.000
H27   3.751   -1.292  1.694   3.601   -1.149  1.637   -2.943     2.812      -1.122     0.454
H28   2.508   2.833   0.517   2.508   2.833   0.517   0.013      0.002      0.001      0.000
H29   0.157   2.149   0.351   0.157   2.149   0.351   -0.014     0.018      -0.009     0.000

Sum of the work: 0.454 eV. Energy above the relaxed shape: 0.556 eV